Conformers, calculated (isolated molecules, atoms numbered as in the SMILES, hydrogens last, ±0.4 kJ/mol)

CC(=O)OC[C@@H](O)[C@@H](O)c1ccc(Cl)cc1

| conformer | shape | energy above the lowest (kJ/mol) |
| --- | --- | --- |
| 1 | C1-C2-O4-C5 -178°; C2-O4-C5-C6 72°; O4-C5-C6-O7 -85°; C5-C6-O7-H23 24°; C5-C6-C8-O9 -74°; hydrogen bond O7-H···O3 1.83 Å | 0.00 |
| 2 | C1-C2-O4-C5 178°; C2-O4-C5-C6 85°; O4-C5-C6-O7 53°; C5-C6-O7-H23 -41°; C5-C6-C8-O9 -65°; hydrogen bond O9-H···O7 2.18 Å | 3.87 |
| 3 | C1-C2-O4-C5 -175°; C2-O4-C5-C6 -79°; O4-C5-C6-O7 86°; C5-C6-O7-H23 -30°; C5-C6-C8-O9 58°; hydrogen bond O7-H···O3 1.87 Å | 7.31 |
| 4 | C1-C2-O4-C5 -176°; C2-O4-C5-C6 153°; O4-C5-C6-O7 157°; C5-C6-O7-H23 -56°; C5-C6-C8-O9 -65°; hydrogen bond O9-H···O7 2.16 Å | 9.46 |
| 5 | C1-C2-O4-C5 177°; C2-O4-C5-C6 102°; O4-C5-C6-O7 146°; C5-C6-O7-H23 176°; C5-C6-C8-O9 65°; hydrogen bond O9-H···O3 1.90 Å | 9.49 |

CC(=O)OC[C@@H](O)[C@H](O)c1ccc(Cl)cc1

| conformer | shape | energy above the lowest (kJ/mol) |
| --- | --- | --- |
| 1 | C1-C2-O4-C5 -175°; C2-O4-C5-C6 -87°; O4-C5-C6-O7 70°; C5-C6-O7-H23 1°; C5-C6-C8-O9 -171°; hydrogen bond O7-H···O3 1.90 Å; hydrogen bond O9-H···O7 2.07 Å | 0.00 |
| 2 | C1-C2-O4-C5 -178°; C2-O4-C5-C6 131°; O4-C5-C6-O7 159°; C5-C6-O7-H23 167°; C5-C6-C8-O9 -174°; hydrogen bond O7-H···O9 2.15 Å | 3.14 |
| 3 | C1-C2-O4-C5 -180°; C2-O4-C5-C6 -178°; O4-C5-C6-O7 59°; C5-C6-O7-H23 -56°; C5-C6-C8-O9 -177°; hydrogen bond O9-H···O7 2.16 Å | 3.43 |
| 4 | C1-C2-O4-C5 179°; C2-O4-C5-C6 177°; O4-C5-C6-O7 -60°; C5-C6-O7-H23 47°; C5-C6-C8-O9 -177°; hydrogen bond O9-H···O7 2.16 Å | 3.44 |
| 5 | C1-C2-O4-C5 178°; C2-O4-C5-C6 79°; O4-C5-C6-O7 -73°; C5-C6-O7-H23 12°; C5-C6-C8-O9 60°; hydrogen bond O7-H···O3 1.84 Å | 3.47 |

CC(=O)OC[C@@H](O)CO

| conformer | shape | energy above the lowest (kJ/mol) |
| --- | --- | --- |
| 1 | C1-C2-O4-C5 177°; C2-O4-C5-C6 95°; O4-C5-C6-O7 175°; C5-C6-O7-H16 85°; C5-C6-C8-O9 -64°; hydrogen bond O7-H···O9 2.25 Å; hydrogen bond O9-H···O3 2.00 Å | 0.00 |
| 2 | C1-C2-O4-C5 176°; C2-O4-C5-C6 88°; O4-C5-C6-O7 -64°; C5-C6-O7-H16 -13°; C5-C6-C8-O9 -179°; hydrogen bond O7-H···O3 1.97 Å | 11.21 |
| 3 | C1-C2-O4-C5 180°; C2-O4-C5-C6 87°; O4-C5-C6-O7 57°; C5-C6-O7-H16 -44°; C5-C6-C8-O9 -61° | 11.41 |
| 4 | C1-C2-O4-C5 -178°; C2-O4-C5-C6 175°; O4-C5-C6-O7 -72°; C5-C6-O7-H16 96°; C5-C6-C8-O9 -79°; hydrogen bond O7-H···O9 2.15 Å | 13.41 |
| 5 | C1-C2-O4-C5 -179°; C2-O4-C5-C6 -83°; O4-C5-C6-O7 173°; C5-C6-O7-H16 -66°; C5-C6-C8-O9 -62° | 15.37 |

CC(C)(C)[C@@H](O)[C@@H](O)CC(F)F

| conformer | shape | energy above the lowest (kJ/mol) |
| --- | --- | --- |
| 1 | C1-C2-C5-O6 -56°; C2-C5-O6-H23 -70°; C2-C5-C7-O8 165°; C5-C7-O8-H25 50°; C5-C7-C9-C10 178°; hydrogen bond O8-H···O6 2.30 Å | 0.00 |
| 2 | C1-C2-C5-O6 -76°; C2-C5-O6-H23 56°; C2-C5-C7-O8 52°; C5-C7-O8-H25 173°; C5-C7-C9-C10 163° | 5.24 |
| 3 | C1-C2-C5-O6 70°; C2-C5-O6-H23 -84°; C2-C5-C7-O8 170°; C5-C7-O8-H25 66°; C5-C7-C9-C10 -55° | 6.41 |
| 4 | C1-C2-C5-O6 163°; C2-C5-O6-H23 53°; C2-C5-C7-O8 60°; C5-C7-O8-H25 75°; C5-C7-C9-C10 -49° | 7.47 |
| 5 | C1-C2-C5-O6 62°; C2-C5-O6-H23 -57°; C2-C5-C7-O8 82°; C5-C7-O8-H25 -173°; C5-C7-C9-C10 85° | 9.15 |

CC(C)(C)[C@@H](O)[C@H](O)CC(F)F

| conformer | shape | energy above the lowest (kJ/mol) |
| --- | --- | --- |
| 1 | C1-C2-C5-O6 61°; C2-C5-O6-H23 -53°; C2-C5-C7-O8 -74°; C5-C7-O8-H25 -40°; C5-C7-C9-C10 -177°; hydrogen bond O8-H···O6 2.12 Å | 0.00 |
| 2 | C1-C2-C5-O6 168°; C2-C5-O6-H23 98°; C2-C5-C7-O8 -85°; C5-C7-O8-H25 76°; C5-C7-C9-C10 179°; hydrogen bond O6-H···O8 2.04 Å | 0.07 |
| 3 | C1-C2-C5-O6 -63°; C2-C5-O6-H23 -149°; C2-C5-C7-O8 -87°; C5-C7-O8-H25 -20°; C5-C7-C9-C10 66°; hydrogen bond O8-H···O6 1.97 Å | 0.96 |
| 4 | C1-C2-C5-O6 46°; C2-C5-O6-H23 -68°; C2-C5-C7-O8 -180°; C5-C7-O8-H25 47°; C5-C7-C9-C10 172°; hydrogen bond O8-H···O6 2.09 Å | 4.99 |
| 5 | C1-C2-C5-O6 68°; C2-C5-O6-H23 -46°; C2-C5-C7-O8 -61°; C5-C7-O8-H25 -51°; C5-C7-C9-C10 -54° | 7.94 |

CC(C)(C)[C@@H](O)[C@H](O)C[Si](C)(C)C

| conformer | shape | energy above the lowest (kJ/mol) |
| --- | --- | --- |
| 1 | C1-C2-C5-O6 59°; C2-C5-O6-H24 -57°; C2-C5-C7-O8 -76°; C5-C7-O8-H26 -43°; C5-C7-C9-Si10 173°; hydrogen bond O8-H···O6 2.09 Å | 0.00 |
| 2 | C1-C2-C5-O6 57°; C2-C5-O6-H24 89°; C2-C5-C7-O8 -77°; C5-C7-O8-H26 -150°; C5-C7-C9-Si10 -72°; hydrogen bond O6-H···O8 2.08 Å | 1.38 |
| 3 | C1-C2-C5-O6 46°; C2-C5-O6-H24 -69°; C2-C5-C7-O8 -178°; C5-C7-O8-H26 46°; C5-C7-C9-Si10 168°; hydrogen bond O8-H···O6 2.07 Å | 1.77 |
| 4 | C1-C2-C5-O6 161°; C2-C5-O6-H24 165°; C2-C5-C7-O8 -173°; C5-C7-O8-H26 -75°; C5-C7-C9-Si10 169°; hydrogen bond O6-H···O8 2.05 Å | 4.19 |